Torsional energies, computed (gas phase, the rest relaxed at each angle, atoms numbered as in the SMILES, hydrogens last, ±0.004 eV)

**CP(C)CCF**

| P2-C4-C5-F6 angle (degrees) | relative energy (eV) |
| --- | --- |
| -150 | 0.056 |
| -120 | 0.128 |
| -90 | 0.051 |
| -60 | 0.000 |
| -30 | 0.089 |
| 0 | 0.178 |
| 30 | 0.089 |
| 60 | 0.000 |
| 90 | 0.051 |
| 120 | 0.128 |
| 150 | 0.056 |
| 180 | 0.004 |

**[C-]#[N+]C[C@@H]1CO1**

| N2-C3-C4-C5 angle (degrees) | relative energy (eV) |
| --- | --- |
| -150 | 0.115 |
| -120 | 0.034 |
| -90 | 0.000 |
| -60 | 0.062 |
| -30 | 0.102 |
| 0 | 0.031 |
| 30 | 0.019 |
| 60 | 0.140 |
| 90 | 0.212 |
| 120 | 0.092 |
| 150 | 0.020 |
| 180 | 0.073 |

**c1ccc([C@@H]2CS2)cc1**

| C3-C4-C5-C6 angle (degrees) | relative energy (eV) |
| --- | --- |
| -150 | 0.005 |
| -120 | 0.011 |
| -90 | 0.048 |
| -60 | 0.067 |
| -30 | 0.069 |
| 0 | 0.053 |
| 30 | 0.005 |
| 60 | 0.014 |
| 90 | 0.048 |
| 120 | 0.066 |
| 150 | 0.069 |
| 180 | 0.053 |

**C[C@@H](Br)c1ccc(F)cc1**

| C1-C2-C4-C5 angle (degrees) | relative energy (eV) |
| --- | --- |
| -150 | 0.106 |
| -120 | 0.088 |
| -90 | 0.039 |
| -60 | 0.001 |
| -30 | 0.011 |
| 0 | 0.036 |
| 30 | 0.099 |
| 60 | 0.088 |
| 90 | 0.032 |
| 120 | 0.000 |
| 150 | 0.011 |
| 180 | 0.039 |